Calculated geometry and vibrations of CCO[C@@H](C)[C@H]1C[C@@H]1Cl, C7H13ClO (isolated molecules, Å, at the energy minimum)

Vibrational wavenumbers, cm⁻¹: 36, 59, 88, 130, 160, 226, 232, 258, 282, 339, 380, 445, 486, 595, 704, 798, 826, 862, 906, 934, 953, 994, 1028, 1070, 1076, 1110, 1120, 1132, 1138, 1168, 1190, 1198, 1237, 1276, 1308, 1362, 1371, 1408, 1410, 1423, 1444, 1488, 1493, 1499, 1503, 1509, 1535, 2980, 2995, 3033, 3044, 3050, 3121, 3130, 3130, 3135, 3153, 3174, 3220, 3251
Zero-point energy: 5.183 eV
Entropy at 298.15 K (vibrations below 60 cm^-1 counted as 60): 429.6 J/(mol K)
Rotational constants (GHz): 2.220, 0.677, 0.576

22
C7H13ClO
H -0.070 1.010 3.236
C -0.816 -0.407 0.117
H -1.979 0.320 1.823
H 1.104 0.626 1.877
H 2.729 -0.268 -1.700
C -0.845 -1.868 0.536
H -0.692 -2.532 -0.312
C -1.045 0.492 1.306
Cl -1.602 3.140 2.005
H -1.607 -0.219 -0.621
O 0.431 -0.048 -0.454
H -0.248 -0.135 -2.395
C 1.896 0.081 -2.307
H 0.611 -1.577 -1.838
H 2.061 -0.233 -3.337
C 0.596 -0.484 -1.790
H 1.877 1.169 -2.274
C 0.110 0.925 2.175
H -0.064 -2.052 1.273
H -0.058 2.265 0.412
H -1.810 -2.111 0.982
C -0.581 1.907 1.284